**Electron affinities of radicals (calculated, gas phase, 298.15 K, ±0.5 kcal/mol)**

radical	anion	electron affinity (kcal/mol)
CCC[N]C(=O)NCCC	CCC[N-]C(=O)NCCC	55.0
CSC[N]C(=O)c1cccc(F)c1	CSC[N-]C(=O)c1cccc(F)c1	75.9